## Bracelet cut from calcium oxide, Ca24O24, computed

Root-mean-square spreads of the atoms along three axes (Å): as cut 5.1 × 4.4 × 1.1, relaxed 5.6 × 2.1 × 1.3

Energy released: 45.9 eV, ±2%

As cut (Å):
Ca (-7.06, -2.31, 0.01); Ca (-7.07, -0.01, -2.33); O (-7.03, 0.01, -0.03); O (-7.05, 2.32, -2.37); Ca (-7.02, 2.35, -0.04); O (-4.69, -7.05, -0.01); Ca (-4.70, -4.71, 0.00); O (-4.71, -2.36, -0.01); Ca (-4.70, 2.34, -2.37); O (-4.69, 2.37, 0.01); O (-4.69, 4.71, -2.38); Ca (-4.73, 4.69, -0.01); O (-2.36, -7.06, -2.36); Ca (-2.32, -7.04, -0.06); Ca (-2.36, 4.75, -2.32); O (-2.35, 4.71, -0.00); Ca (-2.37, 7.05, -0.04); Ca (0.02, -7.06, -2.35); O (0.03, -7.06, 0.00); Ca (0.02, 4.70, -0.02); Ca (-0.00, 7.06, -2.33); O (-0.01, 7.01, -0.02); O (2.35, -7.08, -2.35); Ca (2.35, -7.04, 0.00); Ca (2.37, 4.69, -2.33); O (2.36, 4.71, -0.05); Ca (2.37, 7.06, 0.01); O (4.69, -7.02, -0.05); O (4.74, -4.69, -2.37); Ca (4.69, -4.68, 0.02); Ca (4.72, -2.35, -2.33); O (4.70, -2.36, -0.00); O (4.70, 0.02, -2.34); Ca (4.68, -0.02, -0.01); Ca (4.69, 2.38, -2.36); O (4.65, 2.35, -0.00); O (4.71, 4.75, -2.38); Ca (4.71, 4.70, -0.04); O (7.05, -4.75, 0.01); O (7.06, -2.37, -2.38); Ca (7.04, -2.36, -0.02); Ca (7.04, 0.00, -2.30); O (7.04, -0.02, -0.04); O (7.03, 2.34, -2.35); Ca (7.06, 2.34, 0.00); O (9.39, -2.35, -0.02); O (9.39, 0.00, -2.35); Ca (9.39, -0.02, 0.01)

Relaxed (Å):
Ca -6.39 -6.06 0.24
Ca -8.16 -3.55 0.26
O -6.66 -4.38 1.53
O -6.68 -2.34 -0.77
Ca -4.98 -3.21 0.65
O -4.72 -5.07 -0.77
Ca -6.21 -3.98 -2.19
O -7.76 -5.15 -1.13
Ca -5.16 -0.96 -1.59
O -3.77 -1.43 0.09
O -3.47 0.50 -1.99
Ca -2.57 0.39 0.17
O -4.26 -2.79 -2.68
Ca -3.06 -4.56 -2.09
Ca -2.63 2.37 -2.41
O -1.61 2.42 -0.46
Ca -0.64 4.32 -0.41
Ca -2.35 -1.59 -1.98
O -1.26 -3.51 -1.73
Ca 0.41 1.28 -0.87
Ca 1.76 3.19 -2.94
O 1.27 3.54 -0.72
O -0.70 -0.59 -0.59
Ca 0.34 -2.58 -0.61
Ca 4.22 1.00 -3.39
O 2.48 1.25 -1.78
Ca 3.39 2.83 -0.26
O 2.47 -2.46 -0.71
O 4.62 -1.05 -2.66
Ca 4.36 -2.95 -1.58
Ca 6.56 -0.44 -1.69
O 4.43 1.06 0.77
O 6.28 1.63 -2.57
Ca 6.30 2.38 0.70
Ca 5.57 3.81 -2.81
O 5.27 4.06 -0.48
O 3.68 3.16 -3.73
Ca 3.47 -0.47 -0.63
O 5.53 -1.83 -0.15
O 7.51 0.50 0.09
Ca 6.02 -0.50 1.47
Ca 8.33 2.56 -1.98
O 8.27 3.38 0.23
O 7.60 4.57 -2.48
Ca 7.26 5.14 -0.51
O 7.47 1.07 2.37
O 10.05 1.17 -1.19
Ca 9.22 1.54 0.93

* * *

## Stool cut from different solids and heated, 1.5 ps at each temperature

{"cut from": "table salt", "atoms": "Na19Cl19", "300 K": "loses its shape without heat", "700 K": "loses its shape without heat", "1100 K": "loses its shape without heat", "1600 K": "loses its shape without heat", "2200 K": "loses its shape without heat"}
{"cut from": "lithium fluoride", "atoms": "Li18F18", "300 K": "loses its shape without heat", "700 K": "loses its shape without heat", "1100 K": "loses its shape without heat", "1600 K": "loses its shape without heat", "2200 K": "loses its shape without heat"}
{"cut from": "gold", "atoms": "Au40", "300 K": "loses its shape without heat", "700 K": "loses its shape without heat", "1100 K": "loses its shape without heat", "1600 K": "loses its shape without heat", "2200 K": "loses its shape without heat"}
{"cut from": "cubic boron nitride", "atoms": "B8H22N8", "300 K": "holds its shape", "700 K": "holds its shape", "1100 K": "holds its shape", "1600 K": "holds its shape", "2200 K": "loses a piece"}
{"cut from": "copper", "atoms": "Cu38", "300 K": "loses its shape without heat", "700 K": "loses its shape without heat", "1100 K": "loses its shape without heat", "1600 K": "loses its shape without heat", "2200 K": "loses its shape without heat"}
{"cut from": "magnesium oxide", "atoms": "Mg19O19", "300 K": "bends but holds", "700 K": "bends but holds", "1100 K": "bends but holds", "1600 K": "bends but holds", "2200 K": "rearranges"}
{"cut from": "silver chloride", "atoms": "Ag18Cl18", "300 K": "loses its shape without heat", "700 K": "loses its shape without heat", "1100 K": "loses its shape without heat", "1600 K": "loses its shape without heat", "2200 K": "loses its shape without heat"}
{"cut from": "silver", "atoms": "Ag60", "300 K": "loses its shape without heat", "700 K": "loses its shape without heat", "1100 K": "loses its shape without heat", "1600 K": "loses its shape without heat", "2200 K": "loses its shape without heat"}
{"cut from": "calcium oxide", "atoms": "Ca19O19", "300 K": "loses its shape without heat", "700 K": "loses its shape without heat", "1100 K": "loses its shape without heat", "1600 K": "loses its shape without heat", "2200 K": "loses its shape without heat"}
{"cut from": "potassium bromide", "atoms": "K19Br19", "300 K": "loses its shape without heat", "700 K": "loses its shape without heat", "1100 K": "loses its shape without heat", "1600 K": "loses its shape without heat", "2200 K": "loses its shape without heat"}
{"cut from": "silicon", "atoms": "H24Si18", "300 K": "holds its shape", "700 K": "bends but holds", "1100 K": "holds its shape", "1600 K": "holds its shape", "2200 K": "holds its shape"}

* * *

## Table cut from copper, Cu44

Root-mean-square spreads of the atoms along three axes (Å): as cut 3.2 × 3.0 × 2.7, relaxed 2.3 × 2.1 × 2.1

Energy released: 29.5 eV, error not measured

* * *

## Table cut from table salt, Na13Cl13

Root-mean-square spreads of the atoms along three axes (Å): as cut 3.6 × 2.6 × 2.4, relaxed 3.2 × 2.4 × 1.4

Energy released: 9.8 eV, ±2%